Molecules relaxed and distorted: computed positions (Å); atoms in the order of the SMILES, hydrogens last

## CSCC=C=C[S@@](C)=O

Relaxed:
atom x y z
C1 -1.860 -1.693 -0.921
S2 -2.888 -0.415 -1.662
C3 -2.407 0.980 -0.610
C4 -0.982 1.382 -0.839
C5 -0.037 1.172 0.042
C6 0.886 0.884 0.920
S7 1.641 -0.735 0.896
C8 3.329 -0.143 0.716
O9 1.545 -1.282 2.267
H10 -0.805 -1.449 -1.012
H11 -2.062 -2.612 -1.468
H12 -2.119 -1.837 0.126
H13 -3.081 1.791 -0.880
H14 -2.576 0.721 0.434
H15 -0.730 1.823 -1.796
H16 1.190 1.540 1.728
H17 3.552 0.526 1.545
H18 3.432 0.365 -0.242
H19 3.973 -1.018 0.757

0.834 eV higher:
atom x y z
C1 -1.895 -1.703 -0.903
S2 -2.923 -0.398 -1.671
C3 -2.378 1.028 -0.580
C4 -1.012 1.320 -0.856
C5 -0.013 1.136 0.064
C6 0.866 0.878 0.869
S7 1.603 -0.731 0.904
C8 3.283 -0.110 0.734
O9 1.612 -1.363 2.300
H10 -0.839 -1.428 -1.032
H11 -2.001 -2.619 -1.396
H12 -2.114 -1.834 0.192
H13 -3.110 1.828 -0.896
H14 -2.553 0.741 0.471
H15 -0.695 1.865 -1.762
H16 1.240 1.502 1.668
H17 3.495 0.601 1.562
H18 3.436 0.335 -0.284
H19 3.941 -1.001 0.782

## CC[C@@H](Br)C(F)F

0.760 eV higher:
atom x y z
C1 -0.146 0.785 1.751
C2 -0.372 0.616 0.278
C3 0.293 -0.631 -0.270
Br4 -0.616 -2.136 0.392
C5 0.344 -0.771 -1.724
F6 1.169 0.301 -2.242
F7 -0.892 -0.472 -2.182
H8 -0.574 1.837 2.097
H9 0.999 0.888 1.933
H10 -0.520 -0.042 2.323
H11 0.085 1.480 -0.217
H12 -1.423 0.667 0.057
H13 1.347 -0.774 -0.024
H14 0.586 -1.649 -2.199

Relaxed:
atom x y z
C1 -0.140 0.803 1.775
C2 -0.350 0.637 0.279
C3 0.290 -0.624 -0.269
Br4 -0.604 -2.226 0.390
C5 0.281 -0.696 -1.781
F6 1.091 0.289 -2.259
F7 -0.957 -0.463 -2.272
H8 -0.593 1.729 2.122
H9 0.923 0.839 2.016
H10 -0.585 -0.022 2.328
H11 0.097 1.477 -0.256
H12 -1.411 0.628 0.034
H13 1.322 -0.723 0.060
H14 0.634 -1.649 -2.168

## CS(=O)(=O)/C=C/C(F)(F)F

0.198 eV higher:
atom x y z
C1 -1.345 -0.537 -2.044
S2 -1.569 -0.118 -0.339
O3 -2.437 -1.038 0.272
O4 -1.808 1.309 -0.232
C5 0.048 -0.398 0.357
C6 0.728 0.639 0.883
C7 2.020 0.447 1.556
F8 2.979 1.165 0.897
F9 2.025 0.904 2.822
F10 2.461 -0.803 1.579
H11 -2.298 -0.440 -2.480
H12 -0.931 -1.583 -2.083
H13 -0.594 0.153 -2.463
H14 0.364 -1.440 0.489
H15 0.316 1.667 0.824

Relaxed:
atom x y z
C1 -1.308 -0.544 -2.015
S2 -1.549 -0.109 -0.323
O3 -2.438 -1.064 0.263
O4 -1.828 1.293 -0.254
C5 0.043 -0.384 0.384
C6 0.723 0.643 0.874
C7 2.049 0.480 1.547
F8 2.983 1.199 0.916
F9 1.996 0.912 2.808
F10 2.462 -0.787 1.570
H11 -2.284 -0.444 -2.486
H12 -0.968 -1.575 -2.073
H13 -0.595 0.142 -2.461
H14 0.375 -1.412 0.439
H15 0.338 1.652 0.813

## C=C(/C=C/OC(C)=O)OC(C)=O

1.340 eV higher:
atom x y z
C1 3.072 0.748 0.035
C2 1.719 0.374 -0.190
C3 1.025 -0.619 0.555
C4 -0.276 -0.842 0.463
O5 -0.818 -1.820 1.178
C6 -2.177 -1.937 1.079
C7 -2.673 -3.141 1.854
O8 -2.856 -1.330 0.240
O9 0.955 1.076 -1.049
C10 1.033 2.476 -1.309
C11 0.047 2.846 -2.314
O12 1.876 3.155 -0.715
H13 3.666 0.109 0.700
H14 3.683 1.476 -0.524
H15 1.627 -1.188 1.319
H16 -0.901 -0.288 -0.224
H17 -2.500 -2.767 2.959
H18 -3.691 -3.240 1.747
H19 -2.141 -3.994 1.661
H20 0.202 2.264 -3.320
H21 0.259 3.928 -2.522
H22 -0.891 2.690 -1.890

Relaxed:
atom x y z
C1 3.081 0.683 0.031
C2 1.778 0.442 -0.125
C3 1.051 -0.573 0.616
C4 -0.252 -0.804 0.448
O5 -0.855 -1.790 1.194
C6 -2.195 -1.972 1.006
C7 -2.689 -3.081 1.880
O8 -2.853 -1.320 0.246
O9 0.976 1.088 -1.058
C10 1.077 2.434 -1.268
C11 0.059 2.851 -2.285
O12 1.852 3.155 -0.710
H13 3.627 0.101 0.758
H14 3.599 1.445 -0.525
H15 1.615 -1.158 1.329
H16 -0.892 -0.279 -0.242
H17 -2.504 -2.832 2.923
H18 -3.749 -3.227 1.711
H19 -2.140 -3.993 1.657
H20 0.169 2.251 -3.186
H21 0.187 3.903 -2.511
H22 -0.940 2.674 -1.890

## CC(=O)OC/C=C/N

Relaxed:
atom x y z
C1 -0.708 -1.451 -2.492
C2 -0.357 -1.247 -1.048
O3 -1.103 -1.444 -0.121
O4 0.904 -0.807 -0.917
C5 1.308 -0.479 0.440
C6 0.875 0.889 0.826
C7 -0.142 1.082 1.675
N8 -0.577 2.305 2.159
H9 0.083 -1.995 -3.001
H10 -0.803 -0.478 -2.972
H11 -1.648 -1.986 -2.563
H12 0.895 -1.225 1.113
H13 2.390 -0.572 0.411
H14 1.393 1.732 0.386
H15 -0.666 0.226 2.082
H16 -0.289 3.106 1.622
H17 -1.552 2.341 2.400

0.358 eV higher:
atom x y z
C1 -0.708 -1.451 -2.492
C2 -0.357 -1.247 -1.048
O3 -1.103 -1.444 -0.121
O4 0.904 -0.807 -0.917
C5 1.308 -0.479 0.440
C6 0.823 0.804 0.871
C7 -0.142 1.082 1.675
N8 -0.577 2.305 2.159
H9 0.083 -1.995 -3.001
H10 -0.803 -0.478 -2.972
H11 -1.648 -1.986 -2.563
H12 0.895 -1.225 1.113
H13 2.390 -0.572 0.411
H14 1.393 1.732 0.386
H15 -0.666 0.226 2.082
H16 -0.289 3.106 1.622
H17 -1.552 2.341 2.400

## CC[C@@H]1C[C@H]1/C=C\c1ccc([N+](=O)[O-])cc1

2.587 eV higher:
atom x y z
C1 3.455 -0.243 0.620
C2 2.722 -1.127 1.666
C3 1.703 -0.367 2.322
C4 0.555 -1.085 3.084
C5 0.257 -0.238 1.775
C6 -0.511 0.956 1.831
C7 -1.232 1.473 0.987
C8 -1.435 1.051 -0.455
C9 -2.794 1.072 -0.986
C10 -3.038 0.681 -2.328
C11 -1.998 0.113 -3.012
N12 -2.243 -0.433 -4.420
O13 -3.408 -0.257 -4.739
O14 -1.359 -0.872 -5.008
C15 -0.681 -0.007 -2.555
C16 -0.486 0.374 -1.245
H17 2.656 -0.082 -0.215
H18 4.245 -0.977 0.086
H19 3.941 0.523 0.855
H20 3.517 -1.402 2.432
H21 2.341 -2.066 1.224
H22 2.029 0.555 2.799
H23 0.264 -0.632 4.018
H24 0.456 -2.122 2.997
H25 0.158 -0.890 0.921
H26 -0.417 1.438 2.831
H27 -1.785 2.381 1.136
H28 -3.543 1.537 -0.373
H29 -4.008 0.719 -2.744
H30 0.089 -0.504 -3.099
H31 0.494 0.442 -0.856

Relaxed:
atom x y z
C1 3.433 -0.356 0.556
C2 2.757 -1.146 1.668
C3 1.693 -0.350 2.377
C4 0.579 -1.046 3.085
C5 0.295 -0.304 1.795
C6 -0.478 0.943 1.876
C7 -1.265 1.490 0.936
C8 -1.489 0.994 -0.428
C9 -2.767 1.100 -0.993
C10 -3.026 0.647 -2.277
C11 -1.983 0.094 -3.005
N12 -2.244 -0.389 -4.365
O13 -3.383 -0.280 -4.797
O14 -1.308 -0.873 -4.985
C15 -0.698 -0.002 -2.495
C16 -0.459 0.454 -1.207
H17 2.711 -0.057 -0.204
H18 4.211 -0.941 0.068
H19 3.892 0.552 0.948
H20 3.505 -1.473 2.397
H21 2.305 -2.053 1.261
H22 2.032 0.579 2.820
H23 0.194 -0.613 3.997
H24 0.556 -2.125 3.043
H25 0.130 -0.925 0.926
H26 -0.426 1.452 2.833
H27 -1.829 2.374 1.208
H28 -3.567 1.535 -0.411
H29 -4.008 0.714 -2.717
H30 0.090 -0.416 -3.105
H31 0.544 0.418 -0.809

## C[S@@](=O)[C@@H]1NC(=O)[C@H]1c1ccc(Cl)cc1

Relaxed:
atom x y z
C1 1.953 -2.398 -0.307
S2 0.314 -3.118 -0.157
O3 0.364 -4.096 0.955
C4 -0.443 -1.620 0.529
N5 -1.845 -1.813 0.832
C6 -2.307 -0.892 -0.074
O7 -3.402 -0.507 -0.367
C8 -0.862 -0.560 -0.528
C9 -0.370 0.839 -0.333
C10 0.427 1.450 -1.296
C11 0.912 2.740 -1.111
C12 0.588 3.421 0.052
Cl13 1.184 5.024 0.297
C14 -0.215 2.835 1.025
C15 -0.691 1.548 0.825
H16 2.602 -3.165 -0.722
H17 1.916 -1.537 -0.975
H18 2.298 -2.111 0.684
H19 0.168 -1.269 1.363
H20 -2.308 -2.480 1.429
H21 -0.688 -0.904 -1.549
H22 0.671 0.919 -2.208
H23 1.529 3.215 -1.859
H24 -0.465 3.387 1.919
H25 -1.327 1.097 1.577

0.333 eV higher:
atom x y z
C1 1.942 -2.392 -0.280
S2 0.293 -3.106 -0.132
O3 0.332 -4.101 0.953
C4 -0.434 -1.615 0.541
N5 -1.850 -1.816 0.841
C6 -2.284 -0.880 -0.117
O7 -3.347 -0.501 -0.402
C8 -0.885 -0.558 -0.539
C9 -0.353 0.848 -0.366
C10 0.455 1.430 -1.330
C11 0.930 2.742 -1.115
C12 0.569 3.432 0.079
Cl13 1.197 5.000 0.291
C14 -0.206 2.838 1.049
C15 -0.656 1.526 0.819
H16 2.596 -3.175 -0.714
H17 1.910 -1.521 -0.950
H18 2.290 -2.100 0.712
H19 0.150 -1.256 1.372
H20 -2.309 -2.441 1.461
H21 -0.695 -0.911 -1.537
H22 0.663 0.937 -2.204
H23 1.532 3.210 -1.859
H24 -0.443 3.419 1.940
H25 -1.341 1.093 1.567